## Conformers of O[C@@H](C[C@@H](F)[C@H]1CCNC1)[C@@H]1Cc2c1cnc1cncnc21 (computed, gas phase, atoms numbered as in the SMILES, hydrogens last, ±0.1 kcal/mol)

conformer	shape	relative energy (kcal/mol)
1	H23-O1-C2-C3 46°; O1-C2-C3-C4 -73°; C2-C3-C4-F5 59°; C3-C4-C6-C7 68°; O1-C2-C11-C12 163°	0.00
2	H23-O1-C2-C3 46°; O1-C2-C3-C4 -74°; C2-C3-C4-F5 59°; C3-C4-C6-C7 66°; O1-C2-C11-C12 46°	0.11
3	H23-O1-C2-C3 47°; O1-C2-C3-C4 -73°; C2-C3-C4-F5 59°; C3-C4-C6-C7 -177°; O1-C2-C11-C12 164°	0.31
4	H23-O1-C2-C3 61°; O1-C2-C3-C4 179°; C2-C3-C4-F5 57°; C3-C4-C6-C7 66°; O1-C2-C11-C12 157°	1.01
5	H23-O1-C2-C3 48°; O1-C2-C3-C4 -76°; C2-C3-C4-F5 57°; C3-C4-C6-C7 66°; O1-C2-C11-C12 -75°	1.15